**Computed isomers (gas phase, 298.15 K)**

C9H11F3N4O (±0.012 eV):

isomer,relative enthalpy (eV)
N[C@@H](OC(F)(F)F)c1nccn1/C=C\[C@@H]1CN1,0.061
N[C@@H](OC(F)(F)F)c1nccn1/C=C/[C@H]1CN1,0.055
N[C@@H](OC(F)(F)F)c1nccn1/C=C/[C@@H]1CN1,0.050
N[C@@H](OC(F)(F)F)c1nccn1/C=C\[C@H]1CN1,0.000

C12H13NO2 (±0.011 eV):

isomer,relative enthalpy (eV)
O=[N+]([O-])[C@@H]1C=CCC[C@@H]1c1ccccc1,0.048
O=[N+]([O-])[C@@H]1C=CCC[C@H]1c1ccccc1,0.000

C10H12O2S3 (±0.03 eV):

isomer,relative enthalpy (eV)
C=C[C@@H](S/C=C/S(C)(=O)=O)c1cccs1,0.517
CS(=O)(=O)c1cccc(SC2(S)CC2)c1,0.000

C8H14O2S (±0.009 eV):

isomer,relative enthalpy (eV)
CS(=O)(=O)C/C=C\C1CCC1,0.040
CS(=O)(=O)C/C=C/C1CCC1,0.000